**Geometry, computed (isolated molecules, Å, at the energy minimum)**

CC(=O)O[C@@H](CCCO)c1ccc([N+](=O)[O-])cc1, C12H15NO5:

33
CC(=O)O[C@@H](CCCO)c1ccc([N+](=O)[O-])cc1 C12H15NO5
C 0.073 -0.457 -0.007
O 1.242 5.567 1.741
H -3.311 -2.607 -0.435
C 0.163 3.699 0.932
O -0.676 -2.846 1.051
C 0.636 -0.671 -1.409
H -0.016 -0.137 -2.104
O -0.771 5.805 0.978
H -1.906 1.401 -0.402
H -1.810 3.836 0.126
C -1.023 1.826 0.052
H -3.563 -1.587 0.975
O 2.090 -2.784 0.147
C 1.260 2.909 1.239
H 2.039 0.915 1.185
H 1.247 -3.073 0.515
C 2.002 -2.831 -1.265
H 2.904 -2.340 -1.632
C 0.777 -2.130 -1.835
H 0.653 -1.011 0.724
C -0.981 3.182 0.344
C 1.199 1.554 0.945
H 0.858 -2.172 -2.924
H 2.024 -3.866 -1.620
N 0.215 5.133 1.241
H -0.125 -2.689 -1.578
H 2.127 3.352 1.702
H -3.180 -3.319 1.187
O -1.293 -0.931 0.030
C -1.531 -2.119 0.604
H 1.612 -0.181 -1.449
C 0.063 1.004 0.351
C -2.996 -2.432 0.592

Rotational constants (GHz): 0.815, 0.193, 0.171

CC(=O)O[C@@H](CCCl)OC(F)(F)F, C6H8ClF3O3:

21
CC(=O)O[C@@H](CCCl)OC(F)(F)F C6H8ClF3O3
F -2.557 1.523 -0.809
C 1.247 -1.707 -1.557
H 2.156 2.236 2.099
F -3.786 0.381 0.542
C -2.542 0.717 0.250
C 1.639 1.284 2.065
H -0.438 0.534 -1.144
Cl 1.555 -0.508 -2.846
O 0.631 2.086 0.032
H 2.346 0.459 2.119
F -2.051 1.419 1.274
C -0.179 -1.630 -1.059
H 1.957 -1.503 -0.762
H -0.877 -1.819 -1.873
C -0.518 -0.295 -0.445
H 1.453 -2.684 -1.982
H -0.327 -2.398 -0.298
O 0.345 -0.072 0.651
C 0.838 1.197 0.806
H 0.962 1.199 2.913
O -1.854 -0.419 0.026

Rotational constants (GHz): 0.899, 0.479, 0.383